# Reaction thermochemistry (calculated, gas phase, 298.15 K, ±0.5 kcal/mol)

reaction	heat of reaction (kcal/mol)	ΔG (kcal/mol)
CS(=O)CNC(=O)CCl + O ⇌ CSCNC(=O)CCl + OO	52.1	50.4
O=C(CCl)NCSCCl + Cl ⇌ CSCNC(=O)CCl + ClCl	26.5	25.4
N#CCCCC=O + [H][H] ⇌ N#CCCCCO	-16.2	-7.6
C=CCCC#N + O ⇌ N#CCCCCO	-9.2	2.1
CC=C(O)[SiH3] + O ⇌ CC(O)C(O)[SiH3]	-5.2	6.7
OC([SiH3])C(O)CCl + Cl ⇌ CC(O)C(O)[SiH3] + ClCl	28.9	28.2
FCC1(Cl)COO1 + Cl ⇌ FCC1COO1 + ClCl	32.5	31.7
CC1COO1 + CF ⇌ FCC1COO1 + C	-3.1	-2.0
COC(Br)CCCCCl ⇌ C=CCCC(Br)OC + Cl	14.4	3.7
C=CCCC(Cl)OC + Br ⇌ C=CCCC(Br)OC + Cl	-1.7	-1.7
O=CN(CO)CCl + Cl ⇌ CN(C=O)CO + ClCl	29.0	28.7
CNCO + O=CO ⇌ CN(C=O)CO + O	-8.5	-7.2